Computed geometry (isolated molecules, Å, at the energy minimum)

28
C14H10N2OS
C 0.4648 -0.3337 -2.5340
O 2.2598 1.2092 -2.3575
C -0.9353 -2.2238 2.0022
H 2.4737 0.5197 0.0428
H -0.9171 4.4586 0.6084
H -0.8917 -0.4514 3.2136
C 1.8837 -0.2008 -0.5230
C -0.7671 3.5348 0.0759
C 0.9175 -0.9201 0.3731
C -1.8903 -2.8906 2.8394
H 0.8629 -2.7023 -0.8239
N -2.6641 -3.4235 3.5166
C 1.1970 0.6023 -1.6471
S 0.8211 3.0212 -0.3074
C -0.4390 -2.8614 0.8648
C -1.1381 1.5639 -1.0797
N -0.0921 -1.0717 -3.2282
C 0.4832 -2.2081 0.0599
H -1.7046 0.7600 -1.5258
C -0.5050 -0.9367 2.3295
C 0.4144 -0.2943 1.5149
H 2.5702 -0.8993 -1.0006
H 0.7434 0.7058 1.7649
H -0.7744 -3.8583 0.6197
H -2.7724 2.8184 -0.2686
H 1.8844 1.7930 -3.0238
C 0.2269 1.6189 -1.1104
C -1.7118 2.6704 -0.3954
SMILES: N#Cc1ccc(C[C@@](O)(C#N)c2cccs2)cc1